Calculated bond dissociation enthalpies (isolated molecules, 298.15 K, some bonds left out, ±0.03 eV)

O=C(O)OC(Sc1cnc(B(O)O)cn1)c1cn[nH]n1

bond: radicals formed | bond dissociation enthalpy (eV)
B-O: O=C(O)OC(Sc1cnc([B]O)cn1)c1cn[nH]n1 + [OH] (hydroxyl radical) | 6.591
C-H: O=C(O)OC(Sc1cnc(B(O)O)cn1)c1[c]n[nH]n1 + [H] (hydrogen atom) | 5.236
O-H: [O]B(O)c1cnc(SC(OC(=O)O)c2cn[nH]n2)cn1 + [H] (hydrogen atom) | 5.098
C-B: O=C(O)OC(Sc1cn[c]cn1)c1cn[nH]n1 + O[B]O | 5.078
C-O: O=[C]OC(Sc1cnc(B(O)O)cn1)c1cn[nH]n1 + [OH] (hydroxyl radical) | 4.844
N-H: O=C(O)OC(Sc1cnc(B(O)O)cn1)C1=N[N]N=C1 + [H] (hydrogen atom) | 4.821
O-H: [O]C(=O)OC(Sc1cnc(B(O)O)cn1)c1cn[nH]n1 + [H] (hydrogen atom) | 4.784
C-H: O=C(O)OC(Sc1cnc(B(O)O)[c]n1)c1cn[nH]n1 + [H] (hydrogen atom) | 4.739
C-H: O=C(O)OC(Sc1[c]nc(B(O)O)cn1)c1cn[nH]n1 + [H] (hydrogen atom) | 4.653
C-C: O=C(O)O[CH]Sc1cnc(B(O)O)cn1 + [c]1cn[nH]n1 | 4.629
C-O: O=[C]O + [O]C(Sc1cnc(B(O)O)cn1)c1cn[nH]n1 | 4.233
C-H: O=C(O)O[C](Sc1cnc(B(O)O)cn1)c1cn[nH]n1 + [H] (hydrogen atom) | 3.920
C-S: O=C(O)OC([S])c1cn[nH]n1 + OB(O)c1cn[c]cn1 | 3.636
C-O: [O]C(=O)O + OB(O)c1cnc(S[CH]c2cn[nH]n2)cn1 | 3.114
C-S: O=C(O)O[CH]c1cn[nH]n1 + OB(O)c1cnc([S])cn1 | 2.677

O=C(O)ONc1c(F)cccc1C(F)F

C-F: O=C(O)ONc1[c]cccc1C(F)F + [F] (fluorine atom) | 5.453
C-H: O=C(O)ONc1c(F)[c]ccc1C(F)F + [H] (hydrogen atom) | 5.009
C-H: O=C(O)ONc1c(C(F)F)[c]ccc1F + [H] (hydrogen atom) | 4.986
C-H: O=C(O)ONc1c(F)c[c]cc1C(F)F + [H] (hydrogen atom) | 4.939
C-F: O=C(O)ONc1c(F)cccc1[CH]F + [F] (fluorine atom) | 4.687
C-C: O=C(O)ONc1[c]cccc1F + F[CH]F | 4.610
C-H: O=C(O)ONc1c(F)cccc1[C](F)F + [H] (hydrogen atom) | 4.167
C-N: [NH]OC(=O)O + Fc1[c]c(C(F)F)ccc1 | 3.860
N-H: O=C(O)O[N]c1c(F)cccc1C(F)F + [H] (hydrogen atom) | 3.601
C-O: O=[C]O + [O]Nc1c(F)cccc1C(F)F | 2.885
N-O: [O]C(=O)O + [NH]c1c(F)cccc1C(F)F | 1.733

O=C(O)Oc1nnns1

C-O: O=[C]Oc1nnns1 + [OH] (hydroxyl radical) | 4.953
O-H: [O]C(=O)Oc1nnns1 + [H] (hydrogen atom) | 4.919
C-O: [O]C(=O)O + [c]1nnns1 | 4.372
C-O: O=[C]O + [O]c1nnns1 | 3.382

O=C(O)SC(CC(=O)c1conn1)c1cccc(C(F)F)c1

C-H: O=C(O)SC(CC(=O)c1conn1)c1[c]ccc(C(F)F)c1 + [H] (hydrogen atom) | 4.943
C-H: O=C(O)SC(CC(=O)c1conn1)c1cc[c]c(C(F)F)c1 + [H] (hydrogen atom) | 4.927
C-H: O=C(O)SC(CC(=O)c1conn1)c1c[c]cc(C(F)F)c1 + [H] (hydrogen atom) | 4.910
C-H: O=C(O)SC(CC(=O)c1conn1)c1[c]c(C(F)F)ccc1 + [H] (hydrogen atom) | 4.902
C-F: O=C(O)SC(CC(=O)c1conn1)c1cccc([CH]F)c1 + [F] (fluorine atom) | 4.718
C-C: O=[C]CC(SC(=O)O)c1cccc(C(F)F)c1 + [c]1conn1 | 4.670
C-C: O=C(O)SC(CC(=O)c1conn1)c1c[c]ccc1 + F[CH]F | 4.595
C-O: O=[C]SC(CC(=O)c1conn1)c1cccc(C(F)F)c1 + [OH] (hydroxyl radical) | 4.484
C-C: O=C(O)S[CH]CC(=O)c1conn1 + FC(F)c1c[c]ccc1 | 4.281
C-H: O=C(O)SC(CC(=O)c1conn1)c1cccc([C](F)F)c1 + [H] (hydrogen atom) | 4.071
C-H: O=C(O)SC([CH]C(=O)c1conn1)c1cccc(C(F)F)c1 + [H] (hydrogen atom) | 4.014
C-H: O=C(O)S[C](CC(=O)c1conn1)c1cccc(C(F)F)c1 + [H] (hydrogen atom) | 3.812
C-C: [CH2]C(SC(=O)O)c1cccc(C(F)F)c1 + O=[C]c1conn1 | 3.788
C-S: O=[C]O + O=C(CC([S])c1cccc(C(F)F)c1)c1conn1 | 3.451
C-C: O=C(O)S[CH]c1cccc(C(F)F)c1 + [CH2]C(=O)c1conn1 | 2.969
C-S: O=C(O)[S] + O=C(C[CH]c1cccc(C(F)F)c1)c1conn1 | 2.798

O=C(O)Sc1nnc[nH]1

C-H: O=C(O)Sc1nn[c][nH]1 + [H] (hydrogen atom) | 5.210
C-O: O=[C]Sc1nnc[nH]1 + [OH] (hydroxyl radical) | 4.620
N-H: O=C(O)SC1=NN=C[N]1 + [H] (hydrogen atom) | 4.187
C-S: O=C(O)[S] + [c]1nnc[nH]1 | 4.178
C-S: O=[C]O + [S]c1nnc[nH]1 | 3.117